**Calculated reaction enthalpies from bond strengths (gas phase, 298.15 K, bond dissociation enthalpies in kJ/mol, ±2 kJ/mol)**

Nc1ccc(Br)c(S)c1 + chlorine (ClCl) → Sc1cc(Cl)ccc1Br + NCl
Broken: C-N in Nc1ccc(Br)c(S)c1 438.8, Cl-Cl in chlorine (ClCl) 242.0
Formed: C-Cl in Sc1cc(Cl)ccc1Br 404.5, N-Cl in NCl 256.4
ΔH = 680.8 - 660.9 = 19.9 kJ/mol